## Computed bond strengths (gas phase, 298.15 K, some bonds left out, ±0.5 kcal/mol)

### C#CCC(C=C)OC(=O)CO

bond: radicals formed | bond dissociation enthalpy (kcal/mol)
C-H: [C]#CCC(C=C)OC(=O)CO + hydrogen atom, [H] | 133.5
C-C: [C]#C + [CH2]C(C=C)OC(=O)CO | 125.6
C-H: [CH]=CC(CC#C)OC(=O)CO + hydrogen atom, [H] | 111.4
C-H: C#CCC([C]=C)OC(=O)CO + hydrogen atom, [H] | 110.4
O-H: C#CCC(C=C)OC(=O)C[O] + hydrogen atom, [H] | 109.5
C-O: C#CCC([O])C=C + O=[C]CO | 102.1
C-C: C#CC[CH]OC(=O)CO + vinyl radical, [CH]=C | 100.8
C-O: C#CCC(C=C)OC([CH2])=O + hydroxyl radical, [OH] | 90.9
C-C: C#CCC(C=C)O[C]=O + [CH2]O | 90.7
C-H: C#C[CH]C(C=C)OC(=O)CO + hydrogen atom, [H] | 90.5
C-H: C#CC[C](C=C)OC(=O)CO + hydrogen atom, [H] | 86.0
C-H: C#CCC(C=C)OC(=O)[CH]O + hydrogen atom, [H] | 84.5
C-O: C#CC[CH]C=C + [O]C(=O)CO | 79.1
C-C: C#C[CH2] + C=C[CH]OC(=O)CO | 63.5

### CC(C)CC(=O)C=CO

C-O: [CH]=CC(=O)CC(C)C + hydroxyl radical, [OH] | 119.3
C-H: CC(C)CC(=O)[C]=CO + hydrogen atom, [H] | 116.1
C-C: CC(C)C[C]=O + [CH]=CO | 107.3
C-H: [CH2]C(C)CC(=O)C=CO + hydrogen atom, [H] | 101.8
C-H: C[C](C)CC(=O)C=CO + hydrogen atom, [H] | 96.5
O-H: CC(C)CC(=O)C=C[O] + hydrogen atom, [H] | 94.3
C-H: CC(C)[CH]C(=O)C=CO + hydrogen atom, [H] | 91.4
C-C: [CH2]C(C)C + O=[C]C=CO | 88.5
C-C: methyl radical, [CH3] + C[CH]CC(=O)C=CO | 88.5
C-C: isopropyl radical, C[CH]C + [CH2]C(=O)C=CO | 82.1

### O=C(OCF)C(O)Br

C-F: [CH2]OC(=O)C(O)Br + fluorine atom, [F] | 114.7
O-H: [O]C(Br)C(=O)OCF + hydrogen atom, [H] | 111.2
C-H: O=C(O[CH]F)C(O)Br + hydrogen atom, [H] | 102.3
C-O: O=[C]C(O)Br + [O]CF | 95.8
C-O: O=C([CH]Br)OCF + hydroxyl radical, [OH] | 91.0
C-H: O=C(OCF)[C](O)Br + hydrogen atom, [H] | 89.9
C-C: O=[C]OCF + O[CH]Br | 88.2
C-Br: O=C([CH]O)OCF + bromine atom, [Br] | 54.4

### Nc1cnc(CO)nc1

O-H: Nc1cnc(C[O])nc1 + hydrogen atom, [H] | 108.6
C-H: Nc1[c]nc(CO)nc1 + hydrogen atom, [H] | 105.9
C-N: amino radical, [NH2] + OCc1nc[c]cn1 | 105.4
C-C: Nc1cn[c]nc1 + [CH2]O | 100.7
N-H: [NH]c1cnc(CO)nc1 + hydrogen atom, [H] | 91.9
C-O: [CH2]c1ncc(N)cn1 + hydroxyl radical, [OH] | 84.4
C-H: Nc1cnc([CH]O)nc1 + hydrogen atom, [H] | 80.3

### C=CC(C=O)OC(=O)CC#CC

C-C: [C]#CCC(=O)OC(C=C)C=O + methyl radical, [CH3] | 126.3
C-C: [CH2]C(=O)OC(C=C)C=O + [C]#CC | 118.5
C-H: [CH]=CC(C=O)OC(=O)CC#CC + hydrogen atom, [H] | 111.6
C-H: C=[C]C(C=O)OC(=O)CC#CC + hydrogen atom, [H] | 110.4
C-O: C=CC([O])C=O + CC#CC[C]=O | 99.2
C-H: [CH2]C#CCC(=O)OC(C=C)C=O + hydrogen atom, [H] | 91.4
C-H: C=CC([C]=O)OC(=O)CC#CC + hydrogen atom, [H] | 90.1
C-C: vinyl radical, [CH]=C + CC#CCC(=O)O[CH]C=O | 89.6
C-H: C=CC(C=O)OC(=O)[CH]C#CC + hydrogen atom, [H] | 84.6
C-C: C=CC(C=O)O[C]=O + [CH2]C#CC | 81.1
C-H: C=C[C](C=O)OC(=O)CC#CC + hydrogen atom, [H] | 78.4
C-O: C=C[CH]C=O + CC#CCC([O])=O | 67.4
C-C: C=C[CH]OC(=O)CC#CC + formyl radical, [CH]=O | 65.6

### C1CC1N1CCN(C2CC2)CC1

C-H: [CH]1CC1N1CCN(C2CC2)CC1 + hydrogen atom, [H] | 109.4
C-H: C1C[C]1N1CCN(C2CC2)CC1 + hydrogen atom, [H] | 99.7
C-H: [CH]1CN(C2CC2)CCN1C1CC1 + hydrogen atom, [H] | 93.7
C-N: [CH]1CC1 + C1CN(C2CC2)CC[N]1 | 92.2

### COC(=O)c1cc(Cl)oc1SC

C-H: COC(=O)c1[c]c(Cl)oc1SC + hydrogen atom, [H] | 122.1
C-C: CO[C]=O + CSc1[c]cc(Cl)o1 | 114.5
C-Cl: COC(=O)c1c[c]oc1SC + chlorine atom, [Cl] | 101.5
C-O: methoxy radical, C[O] + CSc1oc(Cl)cc1[C]=O | 100.8
C-H: [CH2]OC(=O)c1cc(Cl)oc1SC + hydrogen atom, [H] | 99.2
C-H: [CH2]Sc1oc(Cl)cc1C(=O)OC + hydrogen atom, [H] | 95.2
C-S: COC(=O)c1[c]oc(Cl)c1 + C[S] | 95.2
C-O: methyl radical, [CH3] + CSc1oc(Cl)cc1C([O])=O | 88.7
C-S: COC(=O)c1cc(Cl)oc1[S] + methyl radical, [CH3] | 62.8

### CP(C)C(CC=O)CS(C)(=O)=O

C-H: [CH2]S(=O)(=O)CC(CC=O)P(C)C + hydrogen atom, [H] | 104.2
C-H: CP(C)C([CH]S(C)(=O)=O)CC=O + hydrogen atom, [H] | 98.6
C-H: [CH2]P(C)C(CC=O)CS(C)(=O)=O + hydrogen atom, [H] | 96.8
C-H: CP(C)[C](CC=O)CS(C)(=O)=O + hydrogen atom, [H] | 92.7
C-H: CP(C)C(C[C]=O)CS(C)(=O)=O + hydrogen atom, [H] | 90.7
C-H: CP(C)C([CH]C=O)CS(C)(=O)=O + hydrogen atom, [H] | 89.3
C-C: CP(C)[CH]CC=O + [CH2]S(C)(=O)=O | 87.6
C-C: [CH2]C(CS(C)(=O)=O)P(C)C + formyl radical, [CH]=O | 82.6
C-C: CP(C)[CH]CS(C)(=O)=O + [CH2]C=O | 75.4
C-P: methyl radical, [CH3] + C[P]C(CC=O)CS(C)(=O)=O | 74.4
C-S: [CH2]C(CC=O)P(C)C + C[S](=O)=O | 71.7
C-S: CP(C)C(CC=O)C[S](=O)=O + methyl radical, [CH3] | 71.7
C-P: C[P]C + CS(=O)(=O)C[CH]CC=O | 69.6